## Bond lengths and angles of CN[C@H](c1ccc(O)c2cnoc12)[C@H](C)c1ccccc1 (computed, isolated molecules, atoms numbered as in the SMILES, hydrogens last)

bond	length (Å)
C1-N2	1.455
N2-C3	1.457
C3-C4	1.513
C4:C5	1.385
C5:C6	1.407
C6:C7	1.381
C7-O8	1.358
C7:C9	1.399
C9:C10	1.427
C10:N11	1.301
N11:O12	1.409
O12:C13	1.354
C3-C14	1.544
C14-C15	1.526
C14-C16	1.511
C16:C17	1.396
C17:C18	1.390
C18:C19	1.391
C19:C20	1.390
C20:C21	1.391
C13:C4	1.397
C21:C16	1.394
C13:C9	1.386

angle	value (degrees)
C1-N2-C3	113.3
N2-C3-C4	114.0
N2-C3-C14	109.6
C4-C3-C14	111.1
C3-C4-C5	123.5
C3-C4-C13	122.6
C5-C4-C13	113.9
C4-C5-C6	123.4
C5-C6-C7	120.7
C6-C7-O8	124.5
C6-C7-C9	117.6
O8-C7-C9	117.8
C7-C9-C10	136.6
C7-C9-C13	119.8